Geometry (calculated, gas phase, Å, at the energy minimum):

Fc1ccc([C@H](Br)CCc2ccco2)cc1, C13H12BrFO

28
Fc1ccc([C@H](Br)CCc2ccco2)cc1
H 0.394 0.947 -2.546
C 1.336 -1.544 -1.513
H -1.644 -0.180 -0.577
H -1.980 1.830 3.556
F 3.070 -3.715 0.783
C -0.539 1.956 0.610
C -0.474 1.536 1.899
H -1.149 1.661 -2.106
C 2.128 -2.904 0.276
H 1.456 -1.145 -2.511
H -3.340 3.124 1.572
C -2.389 2.626 1.578
C -0.319 1.066 -1.729
H 3.198 -2.638 -1.554
C 0.042 -1.779 0.498
C 1.010 -2.621 1.036
H 1.241 1.250 -0.236
C -1.683 1.976 2.533
Br -1.752 -1.116 -2.853
C 0.194 -1.231 -0.773
H 0.335 0.979 2.338
C 0.357 1.797 -0.563
C 2.312 -2.382 -0.994
H 0.689 2.777 -0.912
H -0.840 -1.541 1.077
H 0.905 -3.054 2.020
O -1.710 2.624 0.397
C -0.848 -0.297 -1.308

Rotational constants (GHz): 0.425, 0.309, 0.204

Cc1ccc(C[C@H](F)S)cc1, C9H11FS

22
Cc1ccc(C[C@H](F)S)cc1
C 0.669 -1.081 -1.220
S -2.938 1.542 0.905
F -3.097 -1.082 0.832
C -1.186 -0.347 2.016
H -0.900 0.347 2.806
C -0.228 -0.238 0.863
H -1.904 1.493 0.054
H -1.162 -1.356 2.433
H -3.257 -0.076 2.550
H 2.185 1.812 -0.368
H 0.641 1.603 1.536
C 0.643 0.846 0.762
H 1.969 0.726 -3.301
H 0.677 -1.844 -1.987
H 2.717 -0.820 -2.921
C 1.537 0.006 -1.326
C -2.637 -0.061 1.654
H 3.369 0.671 -2.236
C -0.200 -1.204 -0.143
C 1.514 0.965 -0.315
H -0.865 -2.054 -0.084
C 2.452 0.152 -2.509

Rotational constants (GHz): 1.915, 0.528, 0.491

C=C(C)c1cccc(-c2ccc(C#N)cc2)c1, C16H13N

30
C=C(C)c1cccc(-c2ccc(C#N)cc2)c1
C 3.677 -2.170 1.606
H -3.770 3.030 -1.288
C 0.283 0.262 2.809
C -1.707 -0.220 -1.579
C -2.667 0.074 -2.535
C 0.750 -0.280 0.136
H -2.846 -0.602 -3.359
H 2.208 -0.597 3.173
H 4.045 -1.647 2.489
H 2.978 -2.933 1.949
C 1.473 -0.344 2.422
C -0.450 0.322 0.512
C -2.231 1.815 -0.411
C -3.194 2.119 -1.361
H -1.611 1.042 2.174
H 4.525 -2.658 1.131
H 0.927 -0.500 -0.907
C -1.474 0.644 -0.505
C -0.675 0.598 1.863
H 3.111 -0.223 -1.214
C 1.731 -0.608 1.075
N -5.214 1.810 -4.206
C -4.410 1.557 -3.412
H -2.048 2.506 0.400
C 3.010 -1.223 0.649
H -1.146 -1.141 -1.654
H 4.484 -1.402 -0.847
H 0.099 0.461 3.855
C -3.415 1.247 -2.427
C 3.558 -0.937 -0.538

Rotational constants (GHz): 1.293, 0.204, 0.182

CN(C)c1cccc(S(=O)(=O)NCO)c1, C9H14N2O3S

29
CN(C)c1cccc(S(=O)(=O)NCO)c1
C -2.294 -3.058 0.322
H -3.208 -0.276 -0.298
C -0.670 -1.314 -0.125
O 1.433 3.989 1.591
O 1.892 2.347 -2.266
H 2.097 -2.628 -1.608
H 0.014 -3.314 -0.566
H -1.567 -3.761 0.724
S 1.243 2.116 -1.018
N -1.842 -1.694 0.505
N 2.392 2.344 0.135
H -2.471 -3.306 -0.731
H 2.769 2.602 2.146
C 1.925 2.684 1.468
C 0.236 -2.261 -0.631
C -2.880 -0.694 0.661
H -2.537 0.123 1.292
H 3.124 2.940 -0.229
C 0.860 0.405 -0.864
H -3.733 -1.153 1.151
O 0.061 2.848 -0.655
H -1.002 0.829 0.058
C -0.339 0.046 -0.268
H -3.221 -3.194 0.872
C 1.428 -1.869 -1.229
C 1.765 -0.530 -1.354
H 2.681 -0.213 -1.829
H 0.672 4.054 1.003
H 1.175 1.939 1.744

Rotational constants (GHz): 0.934, 0.331, 0.284

O=C(O)[C@H]1CCCC[C@H]1C(F)(F)F, C8H11F3O2

24
O=C(O)[C@H]1CCCC[C@H]1C(F)(F)F
H 1.438 1.431 -1.526
C -0.943 -0.368 0.277
C 1.469 1.343 0.633
C -0.811 0.093 -2.208
H 1.627 -0.194 -0.871
C -0.530 0.200 1.646
F -0.269 -1.084 -2.548
C 1.117 0.758 -0.731
H -1.137 -3.527 -0.120
O 0.657 -2.194 0.228
H 1.503 -0.494 1.745
H -0.872 -0.470 2.435
C -0.393 0.548 -0.830
H 2.549 1.477 0.708
F -2.141 -0.048 -2.299
C 0.969 0.455 1.767
H -0.885 1.516 -0.697
O -1.517 -2.641 -0.048
H -2.029 -0.379 0.211
F -0.448 0.978 -3.144
H 1.174 0.925 2.730
C -0.480 -1.803 0.146
H -1.067 1.143 1.776
H 1.020 2.337 0.723

Rotational constants (GHz): 1.050, 0.752, 0.559

O=C(O)[C@H]1CCCC[C@@H]1C(F)(F)F, C8H11F3O2

24
O=C(O)[C@H]1CCCC[C@@H]1C(F)(F)F
H 0.094 -0.070 -1.648
C -0.514 -0.606 0.338
O -0.952 -2.475 -1.111
C 1.941 1.037 0.167
O -2.329 -2.115 0.619
C 0.602 1.566 -0.326
C 1.738 0.040 1.299
H -1.066 -0.156 1.164
C -0.325 0.434 -0.774
F -2.282 1.641 -0.211
H 1.278 0.547 2.151
H 2.563 1.869 0.496
F -1.492 1.909 -2.198
H -2.731 -2.905 0.236
H 2.470 0.548 -0.657
H 1.331 -1.651 0.030
H 0.116 2.119 0.482
H 0.744 2.262 -1.151
F -2.491 0.078 -1.673
C 0.847 -1.105 0.844
H 0.685 -1.814 1.657
H 2.696 -0.353 1.641
C -1.651 1.014 -1.215
C -1.273 -1.815 -0.159

Rotational constants (GHz): 0.896, 0.819, 0.514